# Computed geometry (isolated molecules, Å, at the energy minimum)

11
C3H5N3
H 1.387 -2.077 0.840
C -0.122 0.534 -0.240
C 0.480 -1.507 1.044
N -0.672 2.387 -1.375
N -0.572 1.158 -1.429
H -0.272 -2.215 1.392
N -0.805 3.511 -1.451
H -0.231 -1.370 -1.059
H 0.691 -0.811 1.854
H 0.104 1.179 0.603
C 0.012 -0.789 -0.179
SMILES: C/C=C/N=[N+]=[N-]

32
C9H12N6O3S2
N 0.572 -2.579 -3.657
H 2.071 3.838 1.051
H 2.656 2.175 1.286
H -2.179 3.284 2.388
H 0.345 -2.102 -0.177
O -3.162 -1.665 1.049
H -1.140 -2.271 3.629
C 0.784 -1.645 -4.608
N 0.797 2.385 0.246
C 1.769 2.814 1.260
H -2.247 -0.992 3.459
C -0.737 -0.796 1.063
H 1.295 2.787 2.239
N -1.539 2.706 1.876
C 1.426 -0.596 -3.990
O -2.310 0.868 2.940
H 0.462 -1.790 -5.624
H -0.963 3.074 1.133
N 1.044 -2.225 -2.454
C -0.676 0.579 1.238
H 0.108 -3.464 -3.755
N -1.986 -1.941 3.186
C -1.581 1.375 2.092
H 1.208 2.486 -0.674
S -1.892 -2.024 1.575
N 0.238 -1.170 0.200
C 0.927 -0.067 -0.223
S 2.292 -0.145 -1.306
C 1.556 -1.011 -2.650
H 1.744 0.333 -4.425
C 0.384 1.041 0.403
O -1.266 -3.263 1.231
SMILES: CNc1c(Sc2cc[nH]n2)[nH]c(S(N)(=O)=O)c1C(N)=O

48
C17H29NO
H 4.700 -2.800 -2.330
H 4.681 -1.347 1.149
C -3.342 3.084 0.578
C 2.262 -1.507 -0.233
H 2.352 -1.734 1.915
C -2.213 2.285 2.662
H 2.501 -1.630 -2.377
C -3.506 2.835 2.071
C -1.653 1.218 0.431
H -0.837 1.938 0.261
H 5.878 -3.083 -0.146
C -1.800 1.011 1.937
C 4.334 -2.293 -1.437
H -2.842 -0.529 -1.690
H -3.799 3.755 2.577
H -0.706 1.555 -2.289
H -0.869 0.612 2.345
H 4.555 -2.896 1.965
H -4.310 2.111 2.234
H -2.324 3.175 -1.767
H -1.955 1.116 -3.428
H -2.580 3.857 0.429
C -1.805 -0.185 -1.703
N 0.160 -0.273 -0.207
H 4.419 -4.059 -0.218
C -1.732 1.182 -2.364
C 2.815 -2.183 -1.489
H 2.369 -3.178 -1.557
C -2.699 2.153 -1.674
H -2.332 2.087 3.728
C 4.789 -3.030 -0.182
H -2.568 0.247 2.101
O 0.095 -2.524 -0.370
C -2.911 1.833 -0.184
H 2.635 -0.476 -0.194
H 0.746 0.542 -0.176
H 4.772 -1.289 -1.440
H -3.668 2.133 -2.177
C 0.747 -1.494 -0.282
C 2.728 -2.244 1.025
H -1.423 3.037 2.565
C -1.284 -0.105 -0.262
C 4.249 -2.350 1.071
H -1.705 -0.938 0.302
H -4.267 3.472 0.145
H 2.284 -3.242 1.013
H -3.712 1.090 -0.090
H -1.230 -0.938 -2.239
SMILES: O=C(N[C@@H]1CCC[C@@H]2CCCC[C@H]21)C1CCCCC1

48
C17H29NO
H -1.302 -0.003 5.048
C -0.544 -0.991 2.546
N -0.559 0.977 -0.137
H -1.356 2.878 -1.791
C 1.385 0.765 -1.668
H -1.276 0.359 -0.473
H -1.723 1.627 -3.928
C -0.060 0.268 -3.668
C 2.795 -1.797 -2.037
H 2.199 -2.465 -1.407
C -2.638 -1.279 3.961
H -3.488 -1.164 3.283
H 2.520 -0.607 -3.806
C 0.799 -0.334 -2.561
C 1.907 -1.214 -3.131
H -1.882 -2.689 2.503
C 2.280 0.181 -0.580
H 3.589 -2.401 -2.478
H -0.907 -2.579 3.952
C 3.383 -0.688 -1.172
C -1.903 1.008 3.230
C -0.406 1.097 1.207
H -2.987 -1.887 4.796
C 0.285 1.672 -1.097
H 3.997 -1.110 -0.376
H 0.067 2.907 -2.825
H -2.958 0.560 5.063
H -2.143 -0.139 1.405
H 1.468 -2.011 -3.735
H 2.005 1.405 -2.310
C -1.328 0.224 2.040
H 0.159 -0.970 -1.932
H -1.876 0.564 -2.553
C -1.482 -1.988 3.238
C -2.197 0.101 4.431
H 1.670 -0.427 0.095
H -0.491 -0.529 -4.278
C -1.157 1.170 -3.115
H 0.756 2.474 -0.529
H 2.698 0.987 0.026
O 0.438 1.818 1.715
H -1.184 1.779 3.505
H 0.588 0.856 -4.328
C -0.569 2.256 -2.219
H -0.015 -1.477 1.724
H 0.218 -0.629 3.238
H 4.043 -0.067 -1.787
H -2.819 1.512 2.915
SMILES: O=C(N[C@@H]1CCC[C@H]2CCCC[C@@H]21)C1CCCCC1

18
C5H7F3O2S
C 1.463 1.246 -1.287
H 1.028 -0.799 -1.716
C 0.644 -0.014 -1.067
C 0.755 -0.462 0.366
H 2.512 1.039 -1.065
H 1.374 1.559 -2.330
C -2.178 -1.409 0.675
H -0.395 0.186 -1.324
F -2.325 -1.938 1.893
F -1.412 -2.259 -0.021
O -1.669 -0.170 0.708
F -3.364 -1.353 0.099
H 1.482 3.033 -0.496
O 0.947 2.242 -0.413
H -0.250 1.000 1.506
H -0.315 -0.631 2.223
C -0.363 -0.062 1.298
S 2.067 -1.206 0.953
SMILES: OCCC(=S)COC(F)(F)F

23
C8H12F2O
H -0.264 1.315 -1.696
H -1.083 -1.283 -0.319
F 3.096 1.006 0.576
C 1.603 -0.719 0.014
C 0.084 -0.460 2.007
C -0.862 0.403 -1.675
H -2.733 1.668 -1.848
F 3.933 -0.940 0.030
C -0.849 -0.217 -0.260
H 0.577 1.069 0.648
O 0.680 -1.332 2.595
H -0.767 0.054 2.489
H -2.988 -0.086 -1.843
H 2.957 -0.609 1.731
C 0.392 -0.011 0.603
H -2.905 0.115 0.650
H 1.699 -0.467 -1.043
H -0.580 -0.229 -2.514
H 1.484 -1.799 0.100
C 2.898 -0.342 0.679
C -2.359 0.720 -1.470
C -2.131 0.591 0.052
H -1.880 1.556 0.494
SMILES: O=C[C@@H](CC(F)F)C1CCC1